## Calculated enthalpies of homolysis (isolated molecules, 298.15 K, some bonds left out, machine-learned potential, ±0.5 kcal/mol)

### NC(OC(F)(F)F)C(=O)O

bond	radicals formed	enthalpy of homolysis (kcal/mol)
C-O	N[CH]C(=O)O + [O]C(F)(F)F	79.1
C-N	[NH2] + O=C(O)[CH]OC(F)(F)F	83.9
C-H	N[C](OC(F)(F)F)C(=O)O + [H]	84.9
C-C	N[CH]OC(F)(F)F + O=[C]O	86.0
C-O	NC([O])C(=O)O + F[C](F)F	104.1
N-H	[NH]C(OC(F)(F)F)C(=O)O + [H]	105.8
C-O	NC([C]=O)OC(F)(F)F + [OH]	109.4
C-F	NC(O[C](F)F)C(=O)O + [F]	128.0

### NC(C(=O)NCCl)C1CC1

bond	radicals formed	enthalpy of homolysis (kcal/mol)
C-Cl	[CH2]NC(=O)C(N)C1CC1 + [Cl]	78.1
C-N	[NH2] + O=C([CH]C1CC1)NCCl	79.7
C-H	N[C](C(=O)NCCl)C1CC1 + [H]	80.2
C-C	N[CH]C(=O)NCCl + [CH]1CC1	83.4
C-C	N[CH]C1CC1 + O=[C]NCCl	84.0
C-H	NC(C(=O)N[CH]Cl)C1CC1 + [H]	96.0
C-N	[NH]C(=O)C(N)C1CC1 + [CH2]Cl	97.6
C-N	NC([C]=O)C1CC1 + [NH]CCl	98.8
N-H	[NH]C(C(=O)NCCl)C1CC1 + [H]	101.4
C-H	NC([C]1CC1)C(=O)NCCl + [H]	107.6
C-H	NC(C(=O)NCCl)C1[CH]C1 + [H]	109.1
N-H	NC(C(=O)[N]CCl)C1CC1 + [H]	112.4

### COc1ccc(O)[nH]1

bond	radicals formed	enthalpy of homolysis (kcal/mol)
C-O	[CH3] + [O]c1ccc(O)[nH]1	41.5
O-H	COc1ccc([O])[nH]1 + [H]	62.7
N-H	COC1=CC=C(O)[N]1 + [H]	68.1
C-H	[CH2]Oc1ccc(O)[nH]1 + [H]	98.1
C-O	C[O] + Oc1cc[c][nH]1	106.6
C-O	COc1cc[c][nH]1 + [OH]	114.9
C-H	COc1c[c]c(O)[nH]1 + [H]	119.6
C-H	COc1[c]cc(O)[nH]1 + [H]	120.0

### OCC(S)CC(F)(F)F

bond	radicals formed	enthalpy of homolysis (kcal/mol)
C-S	OC[CH]CC(F)(F)F + [SH]	73.8
C-C	[CH2]O + FC(F)(F)C[CH]S	80.8
C-C	OC[CH]S + [CH2]C(F)(F)F	84.8
S-H	OCC([S])CC(F)(F)F + [H]	87.8
C-H	OC[C](S)CC(F)(F)F + [H]	93.5
C-O	[OH] + [CH2]C(S)CC(F)(F)F	94.0
C-H	O[CH]C(S)CC(F)(F)F + [H]	94.8
C-C	[CH2]C(S)CO + F[C](F)F	97.5
C-H	OCC(S)[CH]C(F)(F)F + [H]	100.5
O-H	[O]CC(S)CC(F)(F)F + [H]	105.4
C-F	OCC(S)C[C](F)F + [F]	126.5

### COCCSC(=O)CSC

bond	radicals formed	enthalpy of homolysis (kcal/mol)
C-S	[CH2]C(=O)SCCOC + C[S]	67.6
C-S	[CH2]COC + CSCC(=O)[S]	73.7
C-C	COCCS[C]=O + [CH2]SC	74.9
C-S	COCCSC(=O)C[S] + [CH3]	75.2
C-S	COCC[S] + CSC[C]=O	75.9
C-C	[CH2]OC + [CH2]SC(=O)CSC	81.1
C-O	[CH3] + CSCC(=O)SCC[O]	83.7
C-H	COCCSC(=O)[CH]SC + [H]	84.6
C-O	C[O] + [CH2]CSC(=O)CSC	85.0
C-H	CO[CH]CSC(=O)CSC + [H]	93.2
C-H	[CH2]SCC(=O)SCCOC + [H]	94.5
C-H	COC[CH]SC(=O)CSC + [H]	96.3
C-H	[CH2]OCCSC(=O)CSC + [H]	96.7

### CN(C)C1CN1

bond	radicals formed	enthalpy of homolysis (kcal/mol)
C-N	[CH3] + C[N]C1CN1	75.7
C-N	C[N]C + [CH]1CN1	88.6
C-H	[CH2]N(C)C1CN1 + [H]	93.5
N-H	CN(C)C1C[N]1 + [H]	96.0
C-H	CN(C)[C]1CN1 + [H]	98.9
C-H	CN(C)C1[CH]N1 + [H]	105.3